Enthalpies of isomers, computed (isolated molecules, 298.15 K, ±1.3 kJ/mol)

**C3H8FNO2**

| isomer | relative enthalpy (kJ/mol) |
| --- | --- |
| COC[C@](N)(O)F | 76 |
| N[C@](O)(CO)CF | 74 |
| NCC(O)(O)CF | 60 |
| N[C@](O)(F)CCO | 23 |
| NCCC(O)(O)F | 0 |

**C14H23F3O3**

| isomer | relative enthalpy (kJ/mol) |
| --- | --- |
| CC(C)(C)[C@H]1CO[C@]2(C(F)(F)F)OC[C@H](CCO)[C@H]2C1 | 40 |
| CC(C)(C)[C@H]1CO[C@]2(C(F)(F)F)OC[C@H](CCO)[C@@H]2C1 | 7 |
| CC(C)(C)[C@H]1CO[C@@]2(C(F)(F)F)OC[C@H](CCO)[C@H]2C1 | 3 |
| CC(C)(C)[C@H]1CO[C@]2(C(F)(F)F)OC[C@@H](CCO)[C@@H]2C1 | 0 |

**C3H8O3**

| isomer | relative enthalpy (kJ/mol) |
| --- | --- |
| COCOOC | 355 |
| COCCOO | 348 |
| COOCCO | 334 |
| OCCCOO | 301 |
| C[C@H](CO)OO | 290 |
| C[C@H](O)COO | 288 |
| COCOCO | 104 |
| OCCOCO | 81 |
| CO[C@H](O)CO | 69 |
| C[C@H](O)C(O)O | 7 |
| CC(O)(O)CO | 0 |